Bonds broken and formed (calculated, isolated molecules, 298.15 K, bond dissociation enthalpies in kJ/mol, machine-learned potential, ±3 kJ/mol):

c1ccc(CCOCCc2ccccc2)cc1 + [H][H] (hydrogen) -> c1ccccc1 (benzene) + CCOCCc1ccccc1; broken C-C in c1ccc(CCOCCc2ccccc2)cc1 438, H-H in [H][H] (hydrogen) 435; formed C-H in c1ccccc1 (benzene) 471, C-H in CCOCCc1ccccc1 429; ΔH 873 - 900 = -27 kJ/mol